# Tautomeric equilibria, calculated (gas phase, 298.15 K, ±1.7 kJ/mol)

| tautomer A | tautomer B | ΔH (A to B) (kJ/mol) | ΔG (A to B) (kJ/mol) | B at equilibrium (%) |
| --- | --- | --- | --- | --- |
| CCc1cc(O)ccn1 | CCC1=CC(=O)CC=N1 | 75 | 72 | <1 |
| CCc1cc(O)ccn1 | CCC1=NC=CC(=O)C1 | 72 | 68 | <1 |
| CCc1cc(O)ccn1 | CC=C1C=C(O)CC=N1 | 104 | 103 | <1 |
| CCc1cc(O)ccn1 | CC=C1CC(=O)C=CN1 | 71 | 68 | <1 |
| CC(F)CC[N+](=O)[O-] | CC(F)CC=[N+]([O-])O | 48 | 47 | <1 |